## Computed enthalpies of isomers (isolated molecules, 298.15 K)

### C12H10N2O2 (±1.1 kJ/mol)

isomer	ΔH relative to the lowest isomer listed (kJ/mol)
C#C[C@H]1C(=O)NC(=O)[C@@H]1c1ccc(N)cc1	0.0
C#C[C@H]1C(=O)NC(=O)[C@H]1c1ccc(N)cc1	5.4

### C10H19N5O (±1.1 kJ/mol)

isomer	ΔH relative to the lowest isomer listed (kJ/mol)
OCC[C@H]1CC[C@H](NCc2nnc[nH]2)NC1	0.0
OCC[C@H]1CC[C@@H](NCc2nnc[nH]2)NC1	16.1

### C16H21N7S (±1.4 kJ/mol)

isomer	ΔH relative to the lowest isomer listed (kJ/mol)
c1ncn([C@H](Cc2ccc3c[nH]nc3n2)N[C@@H]2CCCCCS2)n1	0.0
c1ncn([C@H](Cc2ccc3c[nH]nc3n2)N[C@H]2CCCCCS2)n1	8.4

### C11H15NOS (±3 kJ/mol)

isomer	ΔH relative to the lowest isomer listed (kJ/mol)
CC(C)CNC(=O)c1cccc(S)c1	0.0
CCCNC(=O)c1cccc(SC)c1	11.6
CSCc1ccc2c(c1)C[C@H](CO)N2	64.8
O=C(Cc1cccs1)NCC1CCC1	107.2
S[C@H]1CN(Cc2ccccc2)CCO1	123.0
C=CCC/N=C(\Cc1cccs1)OC	193.6
C=C[C@H](CCO)N/C=C\c1cccs1	201.9
C=CO[C@H](/C=C/c1cccs1)N(C)C	253.6

### C9H14N2O2 (±2 kJ/mol)

isomer	ΔH relative to the lowest isomer listed (kJ/mol)
COC(=O)c1nc(C(C)(C)C)c[nH]1	0.0
CO[C@](N)(O)Cc1ccc(N)cc1	38.0
N#C[C@](N)(CC(=O)O)CC1CCC1	91.6

### C6H12BNO2 (±0.8 kJ/mol)

isomer	ΔH relative to the lowest isomer listed (kJ/mol)
C=C[C@H](C)N/C=C\B(O)O	0.0
C=C[C@H](C)N/C=C/B(O)O	3.7

### C9H9NO2 (±0.9 kJ/mol)

isomer	ΔH relative to the lowest isomer listed (kJ/mol)
CC(=O)O[C@@H]1C=C[C@@H](C#N)C=C1	0.0
CC(=O)O[C@@H]1C=C[C@H](C#N)C=C1	0.0

### C9H9ClO3 (±1 kJ/mol)

isomer	ΔH relative to the lowest isomer listed (kJ/mol)
O=C(/C=C/c1ccco1)OCCCl	0.0
O=C(/C=C\c1ccco1)OCCCl	13.3